## Reaction enthalpies from bond strengths (calculated, isolated molecules, 298.15 K, bond dissociation enthalpies in kcal/mol, ±0.6 kcal/mol)

COP(=O)(OC)OCC(C)O + hydrogen peroxide (OO) -> water (O) + COP(=O)(OC)OCC(C)(O)O
Broken: H-C in COP(=O)(OC)OCC(C)O 91.2, O-O in hydrogen peroxide (OO) 50.1
Formed: H-O in water (O) 118.6, C-O in COP(=O)(OC)OCC(C)(O)O 96.4
ΔH = 141.3 - 215.0 = -73.7 kcal/mol